Calculated conformers (isolated molecules, atoms numbered as in the SMILES, hydrogens last, machine-learned potential, ±0.1 kcal/mol)

**C=C(C)/C=C/C=C\C=C/N(C)C**

| conformer | shape | energy above the lowest (kcal/mol) |
| --- | --- | --- |
| 1 | C1-C2-C4-C5 179°; C4-C5-C6-C7 179°; C6-C7-C8-C9 -175°; C8-C9-N10-C11 -6° | 0.00 |
| 2 | C1-C2-C4-C5 -179°; C4-C5-C6-C7 -177°; C6-C7-C8-C9 43°; C8-C9-N10-C11 37° | 0.89 |
| 3 | C1-C2-C4-C5 179°; C4-C5-C6-C7 178°; C6-C7-C8-C9 -49°; C8-C9-N10-C11 -15° | 1.82 |
| 4 | C1-C2-C4-C5 31°; C4-C5-C6-C7 -179°; C6-C7-C8-C9 -177°; C8-C9-N10-C11 -152° | 3.13 |

**C=C(C)/C=C/C=C\C=C\N(C)C**

| conformer | shape | energy above the lowest (kcal/mol) |
| --- | --- | --- |
| 1 | C1-C2-C4-C5 180°; C4-C5-C6-C7 -180°; C6-C7-C8-C9 179°; C8-C9-N10-C11 -9° | 0.00 |
| 2 | C1-C2-C4-C5 -32°; C4-C5-C6-C7 179°; C6-C7-C8-C9 180°; C8-C9-N10-C11 -150° | 3.11 |
| 3 | C1-C2-C4-C5 179°; C4-C5-C6-C7 -36°; C6-C7-C8-C9 178°; C8-C9-N10-C11 150° | 3.25 |
| 4 | C1-C2-C4-C5 -180°; C4-C5-C6-C7 173°; C6-C7-C8-C9 -40°; C8-C9-N10-C11 -11° | 3.56 |

**CC(=O)NC(=O)/C=C/CO**

| conformer | shape | energy above the lowest (kcal/mol) |
| --- | --- | --- |
| 1 | C1-C2-N4-C5 1°; C2-N4-C5-O6 0°; N4-C5-C7-C8 -177°; C7-C8-C9-O10 5°; C8-C9-O10-H19 71° | 0.00 |
| 2 | C1-C2-N4-C5 0°; C2-N4-C5-O6 0°; N4-C5-C7-C8 -180°; C7-C8-C9-O10 125°; C8-C9-O10-H19 -59° | 1.02 |
| 3 | C1-C2-N4-C5 1°; C2-N4-C5-O6 0°; N4-C5-C7-C8 -179°; C7-C8-C9-O10 -123°; C8-C9-O10-H19 -68° | 1.85 |
| 4 | C1-C2-N4-C5 -4°; C2-N4-C5-O6 -5°; N4-C5-C7-C8 -27°; C7-C8-C9-O10 -2°; C8-C9-O10-H19 178° | 1.94 |
| 5 | C1-C2-N4-C5 -4°; C2-N4-C5-O6 -4°; N4-C5-C7-C8 -25°; C7-C8-C9-O10 -127°; C8-C9-O10-H19 65° | 2.05 |

**CC(=O)NC(=O)/C=C\CO**

| conformer | shape | energy above the lowest (kcal/mol) |
| --- | --- | --- |
| 1 | C1-C2-N4-C5 -1°; C2-N4-C5-O6 -1°; N4-C5-C7-C8 166°; C7-C8-C9-O10 68°; C8-C9-O10-H19 -71°; hydrogen bond O10-H···O6 1.95 Å | 0.00 |
| 2 | C1-C2-N4-C5 -1°; C2-N4-C5-O6 0°; N4-C5-C7-C8 -180°; C7-C8-C9-O10 179°; C8-C9-O10-H19 -180° | 0.96 |
| 3 | C1-C2-N4-C5 179°; C2-N4-C5-O6 -175°; N4-C5-C7-C8 -162°; C7-C8-C9-O10 -73°; C8-C9-O10-H19 71°; hydrogen bond O10-H···O6 1.98 Å | 1.11 |

**N#Cc1ccc(-c2nccc(O)n2)cc1**

| conformer | shape | energy above the lowest (kcal/mol) |
| --- | --- | --- |
| 1 | C5-C6-C7-N8 180°; C10-C11-O12-H20 -180° | 0.00 |
| 2 | C5-C6-C7-N8 -1°; C10-C11-O12-H20 0° | 4.36 |

**CN(C)CN(C)c1[nH]nnc1C(=O)N(c1ncon1)P(C)C**

| conformer | shape | energy above the lowest (kcal/mol) |
| --- | --- | --- |
| 1 | C1-N2-C4-N5 -66°; N2-C4-N5-C6 139°; C4-N5-C7-N8 39°; N10-C11-C12-O13 -137°; C11-C12-N14-C15 -167°; hydrogen bond N8-H···N2 2.15 Å | 0.00 |
| 2 | C1-N2-C4-N5 173°; N2-C4-N5-C6 130°; C4-N5-C7-N8 35°; N10-C11-C12-O13 -145°; C11-C12-N14-C15 3°; hydrogen bond N8-H···N2 2.16 Å | 0.13 |
| 3 | C1-N2-C4-N5 66°; N2-C4-N5-C6 -107°; C4-N5-C7-N8 -165°; N10-C11-C12-O13 -130°; C11-C12-N14-C15 -168° | 1.44 |
| 4 | C1-N2-C4-N5 168°; N2-C4-N5-C6 109°; C4-N5-C7-N8 161°; N10-C11-C12-O13 133°; C11-C12-N14-C15 -5° | 1.80 |
| 5 | C1-N2-C4-N5 164°; N2-C4-N5-C6 -65°; C4-N5-C7-N8 138°; N10-C11-C12-O13 150°; C11-C12-N14-C15 -21° | 2.03 |